# Geometry, computed (gas phase, Å, at the energy minimum)

28
C7H18O2Si
H -1.93 0.88 3.88
H -1.11 -1.14 0.85
H 3.09 -0.63 -0.68
H -2.33 2.62 2.45
H 0.38 0.58 2.91
H -0.52 -0.88 3.28
H 0.60 -1.29 1.25
H -1.29 1.74 0.47
C -0.47 -0.03 2.59
H -2.58 0.29 2.34
H -0.72 -2.33 -1.48
C 1.10 1.02 -2.72
H 0.90 1.11 0.49
H 0.19 1.59 -2.91
H 1.45 0.62 -3.68
Si 0.76 -0.34 -1.50
C -0.54 -1.50 -2.16
H -0.24 -1.93 -3.12
C -0.23 -0.57 1.18
H 1.86 1.71 -2.35
H -1.48 -0.97 -2.30
C 2.34 -1.28 -1.13
C 0.12 0.45 0.10
O -1.02 1.22 -0.30
O -1.55 2.09 2.25
H 2.77 -1.68 -2.05
H 2.17 -2.12 -0.46
C -1.73 0.78 2.81

Structure: C[Si](C)(C)[C@@H](O)CCCO

45
C15H26N4
H 2.12 -1.78 0.79
N 2.09 -4.09 -3.11
H -1.14 0.46 0.04
H -0.96 -4.47 -4.18
H -0.04 -3.10 0.94
C -0.34 0.37 0.77
H 1.99 -4.12 -0.01
H 3.09 -4.10 -3.18
C 1.23 -4.46 -4.10
H -1.89 5.66 2.75
H -1.29 -1.25 1.81
C 2.06 -3.29 -0.73
H 0.55 2.66 -0.17
H 0.32 1.45 2.52
N -0.02 4.63 0.07
C 0.25 3.33 0.63
H -0.76 6.50 0.62
H -1.41 1.10 2.47
H 1.58 -4.80 -5.06
C 0.05 -3.78 -2.31
H -0.74 4.52 -0.63
N -1.01 -3.50 -1.42
H 1.59 -1.20 -0.78
H 0.41 -1.05 2.20
C -0.49 5.56 1.10
H -0.75 -1.40 -1.45
C -0.05 -4.27 -3.64
N -0.88 2.74 1.34
H -1.96 -2.04 -0.33
H 1.11 3.44 1.32
C -0.96 -2.21 -0.75
H -2.12 3.16 2.96
C 1.39 -3.67 -2.00
C 0.05 -2.16 0.40
C -1.28 3.62 2.43
C 1.50 -2.03 -0.08
H 0.36 5.76 1.76
C -0.56 1.42 1.85
H -1.89 -3.61 -1.91
C -0.31 -1.03 1.37
C -1.65 4.99 1.91
H -2.53 4.91 1.28
H -0.45 3.71 3.17
H 3.13 -3.15 -0.92
H 0.60 0.56 0.25

Structure: c1cc2c([nH]1)CC[C@@H](CCCN1CCCNC1)CN2

28
C12H15N
H -2.24 -2.31 0.54
H 2.31 -2.50 1.40
H 0.07 -2.26 0.92
H -2.30 2.38 -0.97
H 4.93 1.28 -0.83
H -4.36 -1.28 -0.17
C -2.29 1.35 -0.64
C 4.16 0.23 0.90
H -4.65 1.90 -1.90
C -1.06 -0.56 0.19
H 5.02 0.49 1.51
H 5.33 -0.44 -0.78
C -2.25 -1.28 0.21
N 3.77 -1.12 1.25
C 1.40 -0.67 0.69
H 3.70 0.07 -1.21
H -0.19 1.36 -0.28
C 2.54 -1.47 1.14
H -5.55 0.53 -1.24
C -3.45 -0.70 -0.19
H -5.16 1.92 -0.22
C 4.55 0.29 -0.57
H 3.38 0.97 1.11
C 0.17 -1.22 0.62
C -3.49 0.63 -0.61
C -4.78 1.28 -1.02
H 1.56 0.36 0.40
C -1.10 0.77 -0.24

Structure: CC/N=C\C=C\c1ccc(C)cc1

16
C5H7NO3
C -1.99 0.80 0.85
O -0.94 -1.40 -0.13
C -0.41 -0.36 -0.42
C 2.02 0.15 -0.32
H 0.71 0.52 -1.99
H 0.58 -2.14 -1.42
C 0.86 -0.25 -1.23
O 1.11 -1.47 -1.87
H 2.93 0.18 -0.90
O -0.86 0.85 -0.02
H -2.71 0.06 0.50
H 1.84 1.12 0.13
H 2.14 -0.59 0.48
N -1.26 0.25 3.31
H -2.43 1.80 0.82
C -1.59 0.48 2.22

Structure: C[C@@H](O)C(=O)OCC#N